# Conformers (computed, gas phase, atoms numbered as in the SMILES, hydrogens last, ±0.4 kJ/mol)

## C=C[C@@H](C)S/C=C\C1CC1

conformer: shape | energy above the lowest (kJ/mol)
1: C1-C2-C3-C4 126°; C2-C3-S5-C6 64°; C3-S5-C6-C7 156°; C6-C7-C8-C9 140° | 0.0
2: C1-C2-C3-C4 -8°; C2-C3-S5-C6 -64°; C3-S5-C6-C7 -146°; C6-C7-C8-C9 152° | 1.3
3: C1-C2-C3-C4 125°; C2-C3-S5-C6 63°; C3-S5-C6-C7 172°; C6-C7-C8-C9 -130° | 6.3
4: C1-C2-C3-C4 -6°; C2-C3-S5-C6 -61°; C3-S5-C6-C7 -172°; C6-C7-C8-C9 149° | 9.1

## C=C[C@@H](C)S/C=C/C1CCC1

1: C1-C2-C3-C4 127°; C2-C3-S5-C6 63°; C3-S5-C6-C7 142°; C6-C7-C8-C9 -125° | 0.0
2: C1-C2-C3-C4 127°; C2-C3-S5-C6 63°; C3-S5-C6-C7 143°; C6-C7-C8-C9 -127° | 4.5
3: C1-C2-C3-C4 128°; C2-C3-S5-C6 63°; C3-S5-C6-C7 135°; C6-C7-C8-C9 133° | 4.5
4: C1-C2-C3-C4 -5°; C2-C3-S5-C6 -57°; C3-S5-C6-C7 144°; C6-C7-C8-C9 -124° | 5.6
5: C1-C2-C3-C4 126°; C2-C3-S5-C6 62°; C3-S5-C6-C7 -139°; C6-C7-C8-C9 130° | 6.1

## C=C[C@@H](C)S/C=C/C=O

1: C1-C2-C3-C4 125°; C2-C3-S5-C6 60°; C3-S5-C6-C7 176°; C6-C7-C8-O9 -180° | 0.0
2: C1-C2-C3-C4 -6°; C2-C3-S5-C6 -60°; C3-S5-C6-C7 -173°; C6-C7-C8-O9 179° | 2.2
3: C1-C2-C3-C4 127°; C2-C3-S5-C6 61°; C3-S5-C6-C7 173°; C6-C7-C8-O9 0° | 6.0
4: C1-C2-C3-C4 -4°; C2-C3-S5-C6 161°; C3-S5-C6-C7 174°; C6-C7-C8-O9 -180° | 6.7

## C=C[C@@H](C)S/C=C\C=O

1: C1-C2-C3-C4 125°; C2-C3-S5-C6 61°; C3-S5-C6-C7 169°; C6-C7-C8-O9 178° | 0.0
2: C1-C2-C3-C4 -6°; C2-C3-S5-C6 -61°; C3-S5-C6-C7 -165°; C6-C7-C8-O9 -177° | 2.0
3: C1-C2-C3-C4 121°; C2-C3-S5-C6 168°; C3-S5-C6-C7 178°; C6-C7-C8-O9 1° | 3.9
4: C1-C2-C3-C4 -3°; C2-C3-S5-C6 162°; C3-S5-C6-C7 169°; C6-C7-C8-O9 179° | 6.5

## C=C[C@@H](C)S/C=C/OC

1: C1-C2-C3-C4 129°; C2-C3-S5-C6 61°; C3-S5-C6-C7 114°; C6-C7-O8-C9 1° | 0.0
2: C1-C2-C3-C4 126°; C2-C3-S5-C6 -176°; C3-S5-C6-C7 -107°; C6-C7-O8-C9 -1° | 7.1
3: C1-C2-C3-C4 -5°; C2-C3-S5-C6 166°; C3-S5-C6-C7 -107°; C6-C7-O8-C9 0° | 7.2
4: C1-C2-C3-C4 -2°; C2-C3-S5-C6 61°; C3-S5-C6-C7 105°; C6-C7-O8-C9 1° | 9.0

## C=C[C@@H](C)S/C=C/S(C)(=O)=O

1: C1-C2-C3-C4 127°; C2-C3-S5-C6 62°; C3-S5-C6-C7 173°; C6-C7-S8-C9 -110° | 0.0
2: C1-C2-C3-C4 127°; C2-C3-S5-C6 61°; C3-S5-C6-C7 176°; C6-C7-S8-C9 112° | 0.7
3: C1-C2-C3-C4 -8°; C2-C3-S5-C6 -62°; C3-S5-C6-C7 -170°; C6-C7-S8-C9 109° | 1.7
4: C1-C2-C3-C4 -5°; C2-C3-S5-C6 161°; C3-S5-C6-C7 175°; C6-C7-S8-C9 114° | 6.5